**Calculated reaction thermochemistry (isolated molecules, 298.15 K, ±0.02 eV)**

reaction: ΔH (eV), ΔG (eV), log10 K
C=NC(=O)CBr + Cl -> C=NC(=O)CCl + Br: 0.120, 0.116, -2.0
C=NC(=O)CBr + C -> C=NC=O + CCBr: 0.347, 0.275, -4.6
C=NC(=O)CBr + C -> C=NC(C)=O + CBr: 0.010, -0.041, 0.7
C=NC(=O)CBr + [H][H] -> CNC(=O)CBr: -1.698, -1.335, 22.6
C=NC(=O)CBr + ClCl -> C=NC(=O)C(Cl)Br + Cl: -0.997, -0.962, 16.3
C=NC(=O)CBr + N -> C=NC(=O)CN + Br: 0.096, 0.135, -2.3